Geometry of CSCC[C@H](CSC)c1ccccc1, C12H18S2 (calculated, gas phase, Å, at the energy minimum):

32
CSCC[C@H](CSC)c1ccccc1
S 2.827 0.717 -1.311
S -0.918 2.542 1.118
H 0.660 0.374 0.613
H -0.846 -2.005 -1.905
C 0.163 3.718 0.286
C -1.533 1.619 -0.311
H -2.242 0.902 0.106
C -1.594 -2.599 1.833
H -2.093 2.305 -0.948
H -1.804 -2.760 2.881
H -2.245 -3.906 -1.220
H -0.391 4.289 -0.457
C -0.458 0.904 -1.120
C 3.350 0.977 0.393
C -0.799 -1.525 1.443
H 3.697 0.044 0.833
C 1.589 -0.577 -1.060
C -2.118 -3.460 0.877
H 2.061 -1.409 -0.535
H 1.333 -0.925 -2.062
H 4.179 1.681 0.360
C -0.517 -1.293 0.098
C -1.842 -3.240 -0.470
H 0.532 4.398 1.050
C -1.049 -2.166 -0.854
H 2.554 1.401 1.001
H 0.232 1.634 -1.545
H 1.010 3.222 -0.187
H -0.941 0.400 -1.962
H -2.736 -4.295 1.175
H -0.397 -0.851 2.189
C 0.338 -0.116 -0.308

Rotational constants (GHz): 0.655, 0.371, 0.282